Calculated bond strengths (gas phase, 298.15 K, ±0.02 eV)

**C#Cc1cccc(C(=O)OCN(C)C)c1**

bond	radicals formed	bond dissociation enthalpy (eV)
C-C	[C]#C + CN(C)COC(=O)c1c[c]ccc1	6.057
C-C	C#Cc1c[c]ccc1 + CN(C)CO[C]=O	4.590
C-O	C#Cc1cccc([C]=O)c1 + CN(C)C[O]	4.373
C-O	C#Cc1cccc(C([O])=O)c1 + [CH2]N(C)C	3.741
C-N	C#Cc1cccc(C(=O)O[CH2])c1 + C[N]C	3.639
C-N	C#Cc1cccc(C(=O)OC[N]C)c1 + methyl radical, [CH3]	3.560
C-H	[C]#Cc1cccc(C(=O)OCN(C)C)c1 + hydrogen atom, [H]	5.696
C-H	C#Cc1[c]ccc(C(=O)OCN(C)C)c1 + hydrogen atom, [H]	4.946
C-H	C#Cc1c[c]cc(C(=O)OCN(C)C)c1 + hydrogen atom, [H]	4.907
C-H	C#Cc1cc[c]c(C(=O)OCN(C)C)c1 + hydrogen atom, [H]	4.952
C-H	C#Cc1cccc(C(=O)O[CH]N(C)C)c1 + hydrogen atom, [H]	4.163
C-H	C#Cc1cccc(C(=O)OCN([CH2])C)c1 + hydrogen atom, [H]	4.070
C-H	C#Cc1[c]c(C(=O)OCN(C)C)ccc1 + hydrogen atom, [H]	4.986

**NNc1cnncc1Cl**

bond	radicals formed	bond dissociation enthalpy (eV)
N-N	amino radical, [NH2] + [NH]c1cnncc1Cl	2.536
C-N	[NH]N + Clc1[c]cnnc1	3.796
C-Cl	NNc1[c]cnnc1 + chlorine atom, [Cl]	4.135
N-H	[NH]Nc1cnncc1Cl + hydrogen atom, [H]	3.543
N-H	N[N]c1cnncc1Cl + hydrogen atom, [H]	3.456
C-H	NNc1[c]nncc1Cl + hydrogen atom, [H]	4.644
C-H	NNc1cnn[c]c1Cl + hydrogen atom, [H]	4.753